Computed bond dissociation enthalpies (gas phase, 298.15 K, ±2 kJ/mol)

NCC=Cc1cccc(CN)c1

bond: radicals formed; bond dissociation enthalpy (kJ/mol)
- C-N: amino radical, [NH2] + [CH2]C=Cc1cccc(CN)c1; 277.6
- C-N: [CH2]c1cccc(C=CCN)c1 + amino radical, [NH2]; 305.5
- C-H: N[CH]C=Cc1cccc(CN)c1 + hydrogen atom, [H]; 306.9
- C-H: N[CH]c1cccc(C=CCN)c1 + hydrogen atom, [H]; 335.3
- C-C: [CH2]N + [CH]=Cc1cccc(CN)c1; 395.5
- C-C: NCC=Cc1c[c]ccc1 + [CH2]N; 397.9
- N-H: [NH]CC=Cc1cccc(CN)c1 + hydrogen atom, [H]; 419.5
- N-H: [NH]Cc1cccc(C=CCN)c1 + hydrogen atom, [H]; 420.2
- C-H: NCC=[C]c1cccc(CN)c1 + hydrogen atom, [H]; 435.5
- C-H: NC[C]=Cc1cccc(CN)c1 + hydrogen atom, [H]; 453.6
- C-H: NCC=Cc1[c]c(CN)ccc1 + hydrogen atom, [H]; 468.3
- C-H: NCC=Cc1c[c]cc(CN)c1 + hydrogen atom, [H]; 470.3
- C-H: NCC=Cc1[c]ccc(CN)c1 + hydrogen atom, [H]; 470.4
- C-H: NCC=Cc1cc[c]c(CN)c1 + hydrogen atom, [H]; 471.7
- C-C: [CH]=CCN + NCc1c[c]ccc1; 487.7

COc1ccc2ccc(Br)cc2n1

- C-O: methyl radical, [CH3] + [O]c1ccc2ccc(Br)cc2n1; 316.4
- C-Br: COc1ccc2cc[c]cc2n1 + bromine atom, [Br]; 343.6
- C-H: [CH2]Oc1ccc2ccc(Br)cc2n1 + hydrogen atom, [H]; 413.1
- C-O: methoxy radical, C[O] + Brc1ccc2cc[c]nc2c1; 441.5
- C-H: COc1ccc2[c]cc(Br)cc2n1 + hydrogen atom, [H]; 472.5
- C-H: COc1c[c]c2ccc(Br)cc2n1 + hydrogen atom, [H]; 473.0
- C-H: COc1ccc2c[c]c(Br)cc2n1 + hydrogen atom, [H]; 479.5
- C-H: COc1[c]cc2ccc(Br)cc2n1 + hydrogen atom, [H]; 480.4
- C-H: COc1ccc2ccc(Br)[c]c2n1 + hydrogen atom, [H]; 485.2